# Acidities, calculated (isolated molecules, 298.15 K, ±0.5 kcal/mol)

## CSCC(O)(O)NC(C)=O

ion formed: atom, deprotonation enthalpy (kcal/mol)
CSCC(O)(O)[N-]C(C)=O: N, 345.7
CSCC([O-])(O)NC(C)=O: O, 347.3
[CH2-]C(=O)NC(O)(O)CSC: C, 359.6

## CSCC(O)(O)OC(C)=O

[CH2-]C(=O)OC(O)(O)CSC: C, 354.5

## CSCC(O)(O)SC

CSCC([O-])(O)SC: O, 345.0

## CSCC(O)O

CSCC([O-])O: O, 358.5

## C[Si](C)(C)C(O)(O)CC1CO1

C[Si](C)(C)C([O-])(O)CC1CO1: O, 355.9

## C[Si](C)(C)CC(O)(O)CCl

C[Si](C)(C)CC([O-])(O)CCl: O, 351.0

## C[Si](C)(C)CC(O)(O)c1ccc(F)cc1

C[Si](C)(C)CC([O-])(O)c1ccc(F)cc1: O, 351.5

## Cc1ccc(C(O)(O)CF)cc1

Cc1ccc(C([O-])(O)CF)cc1: O, 353.1

## Cc1ccc(C(O)(O)Cc2ccc(N)cc2)cc1

Cc1ccc(C([O-])(O)Cc2ccc(N)cc2)cc1: O, 355.3
Cc1ccc(C(O)(O)Cc2ccc([NH-])cc2)cc1: N, 358.4

## Cc1ccc(CC(C)(O)O)cc1

Cc1ccc(CC(C)([O-])O)cc1: O, 360.1

## Cc1ccc(CC(O)(O)C2CC2)cc1

Cc1ccc(CC([O-])(O)C2CC2)cc1: O, 357.1

## Cc1ccc(CC(O)(O)c2ccc(N)cc2)cc1

Cc1ccc(CC([O-])(O)c2ccc(N)cc2)cc1: O, 355.7
Cc1ccc(CC(O)(O)c2ccc([NH-])cc2)cc1: N, 362.6